Calculated isomers (isolated molecules, 298.15 K):

C17H19N3O3 (±1 kcal/mol)

isomer: enthalpy above the lowest of these (kcal/mol)
COC(=O)c1cccc(NC(=O)N[C@H]2CCCc3cc[nH]c32)c1: 0.0
CO[C@H]1[C@@H](C(N)=O)[C@@H]1[C@H](C)c1cnc2ccc(C(C)=O)cc2n1: 39.2
C(=N/c1cccc2cocc12)/[C@H]1C[C@H]2NCN[C@@H]3OCO[C@]23C1: 74.6
C#C[C@H]1CCNC[C@H]1C(=O)Cc1ccc(OC(=O)C2CC2)nn1: 107.5
O=C(Nc1ccnc2ccccc12)[C@]12NC[C@@H](O)C[C@H]1CCO2: 17.1
COC(=O)[C@]1(N)CC[C@@H](C(=O)Nc2cccc3cnccc23)C1: 4.7
CC(=O)[C@H]1[C@H](/C=C\c2cc(N)cc3ncncc23)CCO[C@H]1O: 32.8

C9H13N (±0.2 kcal/mol)

CC#C[C@H]1C[N@]1C1CCC1: 0.2
CC#C[C@H]1C[N@@]1C1CCC1: 0.0

C5H8N2O4 (±0.2 kcal/mol)

CC(=O)NC/C(O)=C/[N+](=O)[O-]: 0.0
CC(=O)NC/C(O)=C\[N+](=O)[O-]: 2.5

C13H17NO2 (±0.3 kcal/mol)

CO/C(CC(C)=O)=N\CCc1ccccc1: 4.0
CO/C(CC(C)=O)=N/CCc1ccccc1: 0.0

C12H20O (±0.6 kcal/mol)

C1CC[C@]23CCO[C@H]2CCC[C@H]3C1: 10.9
C1CO[C@H]2C[C@H]3CC[C@@H]3CC[C@@H]2C1: 34.0
C1CC[C@]23COCC[C@H]2CC[C@H]3C1: 16.0
C1CC[C@]23COCCC[C@H]2C[C@@H]3C1: 35.8
C[C@]12CCC[C@H]1[C@@H]1OCC[C@@H]1CC2: 13.6
CC(C)(C)c1cocc1C(C)(C)C: 28.6
C1CC[C@]23CCC[C@H]2CCO[C@H]3C1: 11.3
C1CC[C@H]2[C@H](C1)C[C@H]1OCCC[C@H]21: 14.7
C1C[C@H]2CCC[C@]23COCC[C@H]3C1: 13.7
CC(=O)[C@H]1CCC[C@H]2CCCC[C@@H]21: 0.0
CC(C)(C)c1ccc(C(C)(C)C)o1: 14.8
C=C[C@H]1[C@H]2CCCC[C@H]2O[C@@H]1CC: 26.8

C7H10O4 (±0.2 kcal/mol)

COC(=O)/C=C\[C@H](O)[C@H]1CO1: 0.7
COC(=O)/C=C/[C@H](O)[C@@H]1CO1: 0.7
COC(=O)/C=C\[C@H](O)[C@@H]1CO1: 1.3
COC(=O)/C=C/[C@H](O)[C@H]1CO1: 0.0